Computed vibrations (isolated molecules, harmonic):

**C=CC/C(O)=C\C(=O)Cc1ccc(N)cc1, C13H15NO2**

Vibrational wavenumbers, cm⁻¹: 15, 22, 30, 50, 76, 85, 134, 170, 185, 259, 266, 272, 298, 362, 388, 406, 416, 432, 457, 488, 513, 518, 574, 616, 640, 652, 684, 711, 740, 812, 829, 838, 853, 860, 876, 922, 946, 950, 952, 969, 975, 976, 1031, 1034, 1085, 1115, 1124, 1144, 1199, 1206, 1226, 1241, 1269, 1300, 1304, 1305, 1322, 1331, 1344, 1359, 1441, 1457, 1472, 1480, 1486, 1557, 1633, 1657, 1674, 1677, 1688, 1740, 3037, 3055, 3118, 3138, 3141, 3158, 3165, 3168, 3182, 3184, 3185, 3237, 3564, 3666, 3746
Zero-point energy: 669.1 kJ/mol
Entropy at 298.15 K (vibrations below 60 cm^-1 counted as 60): 533.4 J/(mol K)
Rotational constants (GHz): 0.885, 0.242, 0.225

**C=CCCC(=O)/C=C(/O)C(=C)C, C10H14O2**

Vibrational wavenumbers, cm⁻¹: 24, 33, 70, 84, 92, 148, 171, 173, 228, 244, 253, 310, 335, 358, 440, 459, 471, 564, 582, 653, 670, 699, 746, 769, 841, 868, 889, 931, 932, 953, 960, 1010, 1032, 1035, 1049, 1075, 1080, 1162, 1202, 1215, 1244, 1277, 1314, 1327, 1362, 1387, 1407, 1436, 1453, 1457, 1458, 1483, 1486, 1504, 1657, 1692, 1694, 1746, 3025, 3041, 3045, 3069, 3094, 3116, 3139, 3145, 3147, 3170, 3186, 3233, 3239, 3809
Zero-point energy: 572.1 kJ/mol
Entropy at 298.15 K (vibrations below 60 cm^-1 counted as 60): 486.8 J/(mol K)
Rotational constants (GHz): 1.815, 0.426, 0.404

**C=CCCC(=O)/C=C(\O)C(=C)C, C10H14O2**

Vibrational wavenumbers, cm⁻¹: 28, 41, 70, 77, 113, 135, 141, 203, 222, 253, 327, 356, 398, 409, 441, 465, 556, 573, 645, 657, 713, 766, 789, 820, 863, 927, 936, 946, 954, 964, 972, 997, 1023, 1027, 1072, 1073, 1123, 1152, 1166, 1228, 1291, 1314, 1327, 1335, 1393, 1408, 1429, 1440, 1460, 1461, 1473, 1492, 1493, 1507, 1638, 1667, 1695, 1701, 3027, 3040, 3052, 3065, 3101, 3104, 3136, 3137, 3146, 3162, 3220, 3234, 3236, 3262
Zero-point energy: 574.6 kJ/mol
Entropy at 298.15 K (vibrations below 60 cm^-1 counted as 60): 479.9 J/(mol K)
Rotational constants (GHz): 2.638, 0.337, 0.305

**C=CCCC(=O)/C=C(/O)C(=O)O, C8H10O4**

Vibrational wavenumbers, cm⁻¹: 30, 45, 80, 101, 132, 167, 183, 258, 300, 343, 360, 419, 445, 454, 538, 563, 628, 680, 714, 763, 812, 816, 848, 878, 897, 941, 964, 1010, 1024, 1033, 1050, 1090, 1169, 1208, 1272, 1275, 1317, 1319, 1348, 1365, 1404, 1452, 1460, 1474, 1486, 1537, 1646, 1694, 1713, 1794, 2920, 3028, 3050, 3074, 3100, 3142, 3168, 3184, 3236, 3535
Zero-point energy: 454.2 kJ/mol
Entropy at 298.15 K (vibrations below 60 cm^-1 counted as 60): 454.3 J/(mol K)
Rotational constants (GHz): 2.187, 0.408, 0.372

**C=CCCC(=O)/C=C(\O)C(F)F, C8H10F2O2**

Vibrational wavenumbers, cm⁻¹: 25, 38, 69, 85, 121, 138, 144, 208, 287, 299, 341, 359, 437, 469, 529, 568, 599, 656, 695, 760, 813, 858, 895, 915, 938, 952, 960, 1012, 1032, 1050, 1112, 1124, 1148, 1180, 1206, 1227, 1277, 1317, 1361, 1371, 1384, 1396, 1428, 1457, 1459, 1478, 1486, 1667, 1694, 1713, 3030, 3050, 3076, 3100, 3107, 3141, 3166, 3235, 3241, 3255
Zero-point energy: 449.4 kJ/mol
Entropy at 298.15 K (vibrations below 60 cm^-1 counted as 60): 466.4 J/(mol K)
Rotational constants (GHz): 2.351, 0.353, 0.335

**C=CCCC(=O)/C=C(/O)[C@@H]1CO1, C9H12O3**

Vibrational wavenumbers, cm⁻¹: 29, 37, 72, 84, 103, 164, 180, 248, 260, 276, 325, 344, 390, 452, 564, 607, 656, 664, 694, 701, 778, 836, 855, 864, 890, 921, 934, 954, 1009, 1024, 1034, 1051, 1085, 1096, 1159, 1164, 1169, 1203, 1264, 1268, 1280, 1315, 1323, 1363, 1388, 1398, 1457, 1458, 1471, 1483, 1528, 1672, 1692, 1742, 3027, 3047, 3071, 3096, 3124, 3140, 3166, 3196, 3222, 3232, 3232, 3648
Zero-point energy: 515.5 kJ/mol
Entropy at 298.15 K (vibrations below 60 cm^-1 counted as 60): 465.7 J/(mol K)
Rotational constants (GHz): 2.240, 0.390, 0.362